# Computed bonds broken and formed (isolated molecules, 298.15 K, bond dissociation enthalpies in kcal/mol, from a machine-learned potential, ±0.6 kcal/mol)

CCC1CCCC(Cc2ccccc2)C1 + CCl → CC(C)C1CCCC(Cc2ccccc2)C1 + Cl; broken C-H in CCC1CCCC(Cc2ccccc2)C1 98.6, C-Cl in CCl 83.6; formed C-C in CC(C)C1CCCC(Cc2ccccc2)C1 86.9, H-Cl in Cl 103.0; ΔH 182.2 - 189.9 = -7.7 kcal/mol